Tautomeric equilibria (calculated, gas phase, 298.15 K, from a machine-learned potential, ±0.6 kcal/mol)

| tautomer A | tautomer B | ΔH (A to B) (kcal/mol) | ΔG (A to B) (kcal/mol) |
| --- | --- | --- | --- |
| C=C(O)c1c(C=O)cccc1N(C)C | CC(=O)c1c(C=O)cccc1N(C)C | -8.9 | -10.1 |